**Proton affinities of C#CCC1CCC(SC)C1 (calculated, gas phase, 298.15 K, ±0.5 kcal/mol)**

| ion formed | atom | proton affinity (kcal/mol) |
| --- | --- | --- |
| C#CCC1CCC([SH+]C)C1 | S | 211.9 |